# Interaction energies of C#C[S@@](C)=O and CC(=O)O (acetic acid), O···H (computed, isolated molecules, molecules kept rigid in the shapes that they have in contact, zero with the same shapes far apart, machine-learned potential, ±0.4 kJ/mol)

{"distance_angstrom": 1.39, "energy_kj_per_mol": -13}
{"distance_angstrom": 1.59, "energy_kj_per_mol": -36}
{"distance_angstrom": 1.79, "energy_kj_per_mol": -41}
{"distance_angstrom": 1.99, "energy_kj_per_mol": -38}
{"distance_angstrom": 2.19, "energy_kj_per_mol": -33}
{"distance_angstrom": 2.49, "energy_kj_per_mol": -26}
{"distance_angstrom": 2.79, "energy_kj_per_mol": -20}
{"distance_angstrom": 3.29, "energy_kj_per_mol": -13}
{"distance_angstrom": 3.79, "energy_kj_per_mol": -8}
{"distance_angstrom": 4.79, "energy_kj_per_mol": -4}
{"distance_angstrom": 5.79, "energy_kj_per_mol": -2}
{"distance_angstrom": 7.79, "energy_kj_per_mol": -1}